# Electron affinities of radicals (computed, gas phase, 298.15 K, machine-learned potential, ±0.4 kcal/mol)

radical	anion	electron affinity (kcal/mol)
NC(=O)N[O]	NC(=O)N[O-]	34.1
NC(=O)N[CH]C(=O)O	NC(=O)N[CH-]C(=O)O	44.0
NC(=O)[N]O	NC(=O)[N-]O	45.6
NC(=O)[N]S	NC(=O)[N-]S	48.5
NC(=O)N[S]	NC(=O)N[S-]	48.5
NC(=O)[N]C1CO1	NC(=O)[N-]C1CO1	64.1
NC(=O)[N]CO	NC(=O)[N-]CO	64.2
NC(=O)[N]Cl	NC(=O)[N-]Cl	64.3
NC(=O)[N]CCO	NC(=O)[N-]CCO	64.6
NC(=O)NC[O]	NC(=O)NC[O-]	65.4
[NH]C(=O)NC1CO1	[NH-]C(=O)NC1CO1	66.0
[NH]C(=O)NCO	[NH-]C(=O)NCO	67.5
[NH]C(=O)NS	[NH-]C(=O)NS	67.7
[NH]C(=O)NCCO	[NH-]C(=O)NCCO	70.0
NC(=O)[N][SiH3]	NC(=O)[N-][SiH3]	71.9
[NH]C(=O)NCl	[NH-]C(=O)NCl	72.7
NC(=O)[N]CC(=O)O	NC(=O)[N-]CC(=O)O	78.6
[NH]C(=O)NCC(=O)O	[NH-]C(=O)NCC(=O)O	80.3
NC(=O)NCC([O])=O	NC(=O)NCC(=O)[O-]	93.9